# Computed tautomeric equilibria (gas phase, 298.15 K, ±1.4 kJ/mol)

tautomer A	tautomer B	ΔH (A to B) (kJ/mol)	ΔG (A to B) (kJ/mol)	B at equilibrium (%)
CCC1C(=O)OCC1F	CCC1=C(O)OCC1F	84.0	80.8	<1
O=C(NO)NO	O=NC(O)NO	127.4	124.6	<1
O=C(NO)NO	ON=C(O)NO	41.3	38.3	<1
CNc1ccc[nH]1	CN=C1CC=CN1	24.8	20.6	<1
CNc1ccc[nH]1	CNC1=NC=CC1	15.6	14.7	<1
Nc1cc(C(=O)O)on1	N=c1cc(C(=O)O)o[nH]1	86.9	87.1	<1